Computed heats of reaction (isolated molecules, 298.15 K, ±3 kJ/mol)

| reaction | reaction enthalpy (kJ/mol) | ΔG (kJ/mol) |
| --- | --- | --- |
| CS(=O)(=O)N1C=CCC1=O + Br (hydrogen bromide) -> CS(=O)(=O)N1CC(Br)CC1=O | -61.5 | -14.9 |
| COC(Cl)CN(C)C=O + Cl (hydrogen chloride) -> COCCN(C)C=O + ClCl (chlorine) | 143.7 | 140.6 |
| CC(=O)OCCCN + Cc1ccc(C#N)cc1 -> CC(=O)OCC(CN)c1ccc(C#N)cc1 + C (methane) | -15.9 | -1.0 |
| CSc1ccc2c(CO)c[nH]c2c1Cl + Cl (hydrogen chloride) -> CSc1ccc2c(CO)c[nH]c2c1 + ClCl (chlorine) | 124.1 | 120.8 |
| CNC1CNCCC(NN)CC1C(=O)O + Nc1ccccc1C(=O)O -> CNC1CNCCC(NN)CC1C(=O)Nc1ccccc1C(=O)O + O (water) | -8.5 | 1.9 |
| O=[N+]([O-])c1cnccc1C1CCN1 + O (water) -> c1cc(C2CCN2)ccn1 + O[N+](=O)[O-] (nitric acid) | 116.5 | 108.9 |
| CN(C)c1c(Cl)c(CNc2cccs2)c2ccncc2c1Cl + Cl (hydrogen chloride) -> CN(C)c1cc(CNc2cccs2)c2ccncc2c1Cl + ClCl (chlorine) | 100.4 | 100.9 |
| CC(=O)CC1CCCCC1Br -> CC(=O)CC1CCC=CC1Br + [H][H] (hydrogen) | 119.2 | 81.0 |
| O=Cc1cc(C(=O)CBr)cc([N+](=O)[O-])c1 + O (water) -> O=Cc1cccc(C(=O)CBr)c1 + O[N+](=O)[O-] (nitric acid) | 115.5 | 109.1 |
| C=Cc1nccc(C=O)n1 + [H][H] (hydrogen) -> C=Cc1nccc(CO)n1 | -80.7 | -45.0 |
| CC(C)(Cl)c1cccc2ccc(F)cc12 + Cl (hydrogen chloride) -> CC(C)c1cccc2ccc(F)cc12 + ClCl (chlorine) | 119.4 | 114.2 |
| NCC1CCCCNC1Cl + Cl (hydrogen chloride) -> NCC1CCCCNC1 + ClCl (chlorine) | 161.1 | 158.3 |